Enthalpies of isomers, calculated (gas phase, 298.15 K, from a machine-learned potential, ±1.2 kJ/mol)

C14H18O2:

| isomer | ΔH relative to the lowest isomer listed (kJ/mol) |
| --- | --- |
| CC(=O)OC/C=C\c1cccc(C(C)C)c1 | 4.5 |
| CC(=O)OC/C=C/c1cccc(C(C)C)c1 | 0.0 |

C16H29NO2:

| isomer | ΔH relative to the lowest isomer listed (kJ/mol) |
| --- | --- |
| C1CCC(CO[C@H]2CCNC[C@H]3COCC[C@@H]32)CC1 | 11.6 |
| C1CCC(CO[C@H]2CCNC[C@@H]3COCC[C@@H]32)CC1 | 30.6 |
| C1CCC(CO[C@H]2CCNC[C@@H]3COCC[C@H]32)CC1 | 0.0 |